Geometry, computed (isolated molecules, Å, at the energy minimum):

35
C14H17NO3
C -1.341 2.055 -0.768
N 2.613 -2.763 4.174
H -1.647 -0.586 -2.980
H -1.473 -1.253 2.725
H -0.003 -2.385 4.383
C -1.380 1.379 -2.141
C -0.414 -1.350 2.530
H 0.816 1.231 -2.443
O 3.807 -2.836 3.918
C 1.747 -2.098 3.194
H -2.169 1.841 -2.740
H 0.627 1.425 -0.125
H 1.918 -0.582 0.199
C 2.310 -1.602 2.028
H -0.456 1.827 1.188
H -1.803 -0.188 0.733
O 2.091 -3.203 5.187
H -2.353 2.050 -0.353
C 1.484 -0.972 1.110
H -1.051 -1.864 -0.916
H 3.370 -1.713 1.858
C -1.696 -0.112 -1.999
O -0.164 1.338 -4.304
C -0.777 -0.137 0.351
H 1.005 3.102 -4.086
C -0.099 1.597 -2.899
C 0.031 2.686 -3.864
C -0.761 -0.818 -1.021
C 0.113 -0.835 1.345
C 0.394 -1.985 3.464
C -0.410 1.344 0.211
H 0.260 -0.818 -1.413
H -1.047 3.101 -0.874
H -2.724 -0.217 -1.642
H -0.816 3.342 -4.027

Structure: O=[N+]([O-])c1ccc([C@H]2CC[C@@H]([C@@H]3CO3)CC2)cc1

35
C14H17NO3
H -0.279 0.470 1.654
H 4.803 -2.907 2.483
C -3.759 1.392 -1.829
H 0.248 -1.482 -1.531
H 0.282 1.993 0.987
H -4.510 0.283 -0.165
H -0.304 -1.632 0.128
C -3.627 0.618 -0.686
H 2.030 0.925 2.426
H 2.576 1.077 0.762
C -2.352 0.297 -0.246
C -2.661 1.850 -2.538
C 3.509 -1.260 1.772
C -1.394 1.517 -2.078
H -2.242 -0.306 0.645
H -2.807 2.450 -3.421
C 1.854 0.568 1.411
H 4.297 -0.842 1.150
O -5.191 2.421 -3.312
H 0.880 0.870 -1.129
O 3.782 -1.172 3.173
O -6.056 1.323 -1.658
C 0.419 -1.122 -0.515
C 3.820 -2.459 2.546
H 1.987 -2.545 -0.089
C -1.217 0.741 -0.932
C 0.166 0.388 -0.453
C 1.833 -1.465 -0.059
C 0.440 0.913 0.959
H 1.430 -1.431 2.050
C 2.108 -0.935 1.346
H -0.525 1.869 -2.619
N -5.103 1.738 -2.302
H 3.010 -3.123 2.826
H 2.554 -1.021 -0.754

Structure: O=[N+]([O-])c1ccc([C@H]2CC[C@H]([C@@H]3CO3)CC2)cc1